Computed conformers (gas phase, atoms numbered as in the SMILES, hydrogens last, machine-learned potential, ±0.1 kcal/mol)

N#C[C@]12CCC[C@@H](C=O)[C@@H]1CN(C#Cc1nsc(N)n1)C2

| conformer | shape | ΔE (kcal/mol) |
| --- | --- | --- |
| 1 | C6-C7-C8-O9 114°; S17-C18-N19-H33 -28°; C2 on C3 axial; C21 on C3 equatorial; C8 on C7 equatorial; C11 on C10 equatorial | 0.00 |
| 2 | C6-C7-C8-O9 115°; S17-C18-N19-H33 166°; C2 on C3 axial; C21 on C3 equatorial; C8 on C7 equatorial; C11 on C10 equatorial | 0.03 |
| 3 | C6-C7-C8-O9 -116°; S17-C18-N19-H33 -27°; C2 on C3 axial; C21 on C3 equatorial; C8 on C7 equatorial; C11 on C10 equatorial | 1.72 |
| 4 | C6-C7-C8-O9 120°; S17-C18-N19-H33 165° | 4.60 |
| 5 | C6-C7-C8-O9 121°; S17-C18-N19-H33 28° | 4.73 |

N#C[C@]12CCC[C@]1(O)NCC2

| conformer | shape | ΔE (kcal/mol) |
| --- | --- | --- |
| 1 | C6-C7-O8-H18 -96° | 0.00 |
| 2 | C6-C7-O8-H18 -44° | 2.01 |